**Computed conformers of COCC(C)(C)c1ncc([C@H](O)[C@H]2CCNC[C@H]3CCN[C@H]32)cn1 (gas phase, atoms numbered as in the SMILES, hydrogens last, from a machine-learned potential, ±0.4 kJ/mol)**

| conformer | shape | relative energy (kJ/mol) |
| --- | --- | --- |
| 1 | C1-O2-C3-C4 -176°; O2-C3-C4-C5 177°; C3-C4-C7-N8 -127°; C9-C10-C11-O12 -167°; C10-C11-O12-H38 -163°; hydrogen bond O12-H···N21 1.94 Å | 0.0 |
| 2 | C1-O2-C3-C4 180°; O2-C3-C4-C5 -61°; C3-C4-C7-N8 1°; C9-C10-C11-O12 14°; C10-C11-O12-H38 -163°; hydrogen bond O12-H···N21 1.94 Å | 1.4 |
| 3 | C1-O2-C3-C4 178°; O2-C3-C4-C5 -62°; C3-C4-C7-N8 -125°; C9-C10-C11-O12 -164°; C10-C11-O12-H38 -165°; hydrogen bond O12-H···N21 1.94 Å | 3.4 |
| 4 | C1-O2-C3-C4 -178°; O2-C3-C4-C5 63°; C3-C4-C7-N8 -57°; C9-C10-C11-O12 -169°; C10-C11-O12-H38 -163°; hydrogen bond O12-H···N21 1.93 Å | 3.7 |
| 5 | C1-O2-C3-C4 81°; O2-C3-C4-C5 170°; C3-C4-C7-N8 127°; C9-C10-C11-O12 15°; C10-C11-O12-H38 -164°; hydrogen bond O12-H···N21 1.95 Å | 5.4 |